Computed isomers (gas phase, 298.15 K)

**C13H24N2S (±1.1 kJ/mol)**

| isomer | enthalpy above the lowest of these (kJ/mol) |
| --- | --- |
| C1CC[C@]23NCCC[C@H]2NCC[C@H]3CSC1 | 0.7 |
| C1CC[C@]23NCCC[C@H]2NCC[C@@H]3CSC1 | 0.0 |
| C1CC[C@]23NCCC[C@@H]2NCC[C@@H]3CSC1 | 12.6 |
| C1CC[C@]23NCCC[C@@H]2NCC[C@H]3CSC1 | 23.6 |

**C13H16O2 (±1 kJ/mol)**

| isomer | enthalpy above the lowest of these (kJ/mol) |
| --- | --- |
| CC(=O)O[C@H]1CCC[C@H]1c1ccccc1 | 0.0 |
| CC(=O)O[C@H]1CCC[C@@H]1c1ccccc1 | 0.1 |

**C13H26N2O3S (±3 kJ/mol)**

| isomer | enthalpy above the lowest of these (kJ/mol) |
| --- | --- |
| CS[C@]1(OC[C@H]2CC[C@H](C)CO2)CNC[C@H]1OCN | 18.7 |
| CS(=O)(=O)[C@H]1CCC[C@](CCO)(CN[C@@H]2CCN2)C1 | 0.0 |

**C5H6F3NO2S (±0.9 kJ/mol)**

| isomer | enthalpy above the lowest of these (kJ/mol) |
| --- | --- |
| CS(=O)(=O)/N=C/C=C/C(F)(F)F | 0.0 |
| CS(=O)(=O)/N=C\C=C\C(F)(F)F | 8.1 |
| CS(=O)(=O)/N=C/C=C\C(F)(F)F | 8.2 |
| CS(=O)(=O)/N=C\C=C/C(F)(F)F | 18.7 |

**C10H13N7O2S (±1.3 kJ/mol)**

| isomer | enthalpy above the lowest of these (kJ/mol) |
| --- | --- |
| C=C[C@H]1C[C@](C#N)([C@H](Nc2nnn[nH]2)C(N)=O)S[C@@H]1O | 7.2 |
| C=C[C@H]1C[C@@](C#N)([C@H](Nc2nnn[nH]2)C(N)=O)S[C@@H]1O | 3.3 |
| C=C[C@H]1C[C@](C#N)([C@@H](Nc2nnn[nH]2)C(N)=O)S[C@@H]1O | 3.5 |
| C=C[C@H]1C[C@](C#N)([C@H](Nc2nnn[nH]2)C(N)=O)S[C@H]1O | 0.0 |

**C17H26FN3O (±1.3 kJ/mol)**

| isomer | enthalpy above the lowest of these (kJ/mol) |
| --- | --- |
| CC(C)(CN)[C@H]1CCC[C@@](F)(C(=O)Nc2ccccn2)CC1 | 7.0 |
| CC(C)(CN)[C@H]1CCC[C@](F)(C(=O)Nc2ccccn2)CC1 | 0.0 |